# Conformers, computed (gas phase, atoms numbered as in the SMILES, hydrogens last, ±0.1 kcal/mol)

## CC[C@@](C)(CO)c1cnc(Cl)cn1

conformer	shape	ΔE (kcal/mol)
1	C1-C2-C3-C4 59°; C2-C3-C5-O6 49°; C3-C5-O6-H24 49°; C2-C3-C7-C8 111°; hydrogen bond O6-H···N13 2.01 Å	0.00
2	C1-C2-C3-C4 -62°; C2-C3-C5-O6 48°; C3-C5-O6-H24 64°; C2-C3-C7-C8 80°; hydrogen bond O6-H···N13 2.07 Å	0.05
3	C1-C2-C3-C4 62°; C2-C3-C5-O6 178°; C3-C5-O6-H24 -79°; C2-C3-C7-C8 122°	0.83
4	C1-C2-C3-C4 -61°; C2-C3-C5-O6 179°; C3-C5-O6-H24 -71°; C2-C3-C7-C8 63°; hydrogen bond O6-H···N13 2.11 Å	1.07
5	C1-C2-C3-C4 52°; C2-C3-C5-O6 -172°; C3-C5-O6-H24 -38°; C2-C3-C7-C8 -7°; hydrogen bond O6-H···N13 2.03 Å	1.75

## CC[C@@](C)(CO)c1ncsn1

conformer	shape	ΔE (kcal/mol)
1	C1-C2-C3-C4 176°; C2-C3-C5-O6 -176°; C3-C5-O6-H22 -70°; C2-C3-C7-N8 55°; hydrogen bond O6-H···N11 2.16 Å	0.00
2	C1-C2-C3-C4 -67°; C2-C3-C5-O6 47°; C3-C5-O6-H22 58°; C2-C3-C7-N8 -84°; hydrogen bond O6-H···N8 2.05 Å	0.22
3	C1-C2-C3-C4 -66°; C2-C3-C5-O6 52°; C3-C5-O6-H22 68°; C2-C3-C7-N8 67°; hydrogen bond O6-H···N11 2.16 Å	0.25
4	C1-C2-C3-C4 -179°; C2-C3-C5-O6 -170°; C3-C5-O6-H22 -65°; C2-C3-C7-N8 -143°; hydrogen bond O6-H···N8 2.07 Å	0.50
5	C1-C2-C3-C4 63°; C2-C3-C5-O6 53°; C3-C5-O6-H22 59°; C2-C3-C7-N8 91°; hydrogen bond O6-H···N11 2.06 Å	0.90

## CC[C@@](C)(COC(F)(F)F)Oc1ccno1

conformer	shape	ΔE (kcal/mol)
1	C1-C2-C3-C4 -179°; C2-C3-C5-O6 -54°; C3-C5-O6-C7 179°; C5-O6-C7-F8 60°; C2-C3-O11-C12 160°	0.00
2	C1-C2-C3-C4 177°; C2-C3-C5-O6 -59°; C3-C5-O6-C7 175°; C5-O6-C7-F8 179°; C2-C3-O11-C12 65°	0.25
3	C1-C2-C3-C4 176°; C2-C3-C5-O6 -171°; C3-C5-O6-C7 -168°; C5-O6-C7-F8 -178°; C2-C3-O11-C12 81°	0.37
4	C1-C2-C3-C4 56°; C2-C3-C5-O6 55°; C3-C5-O6-C7 175°; C5-O6-C7-F8 58°; C2-C3-O11-C12 -179°	0.62
5	C1-C2-C3-C4 178°; C2-C3-C5-O6 -58°; C3-C5-O6-C7 170°; C5-O6-C7-F8 -63°; C2-C3-O11-C12 65°	0.87

## CC[C@@](C)(COCF)C[C@@H](C)N1C[C@@H]2[C@H]1SCC[C@]2(C=O)[N+](=O)[O-]

conformer	shape	ΔE (kcal/mol)
1	C1-C2-C3-C4 -170°; C2-C3-C5-O6 -55°; C3-C5-O6-C7 -178°; C5-O6-C7-F8 -70°; C2-C3-C9-C10 -175°	0.00
2	C1-C2-C3-C4 61°; C2-C3-C5-O6 61°; C3-C5-O6-C7 -172°; C5-O6-C7-F8 -70°; C2-C3-C9-C10 -175°	0.37
3	C1-C2-C3-C4 -65°; C2-C3-C5-O6 56°; C3-C5-O6-C7 -177°; C5-O6-C7-F8 71°; C2-C3-C9-C10 -176°	1.24
4	C1-C2-C3-C4 -65°; C2-C3-C5-O6 54°; C3-C5-O6-C7 -178°; C5-O6-C7-F8 71°; C2-C3-C9-C10 43°	1.92
5	C1-C2-C3-C4 -45°; C2-C3-C5-O6 -63°; C3-C5-O6-C7 -174°; C5-O6-C7-F8 -70°; C2-C3-C9-C10 -164°	4.18

## CC[C@@](C)(COCF)C[C@H](C)N1C[C@@H]2[C@H]1SCC[C@@]2(C=O)[N+](=O)[O-]

conformer	shape	ΔE (kcal/mol)
1	C1-C2-C3-C4 55°; C2-C3-C5-O6 -179°; C3-C5-O6-C7 172°; C5-O6-C7-F8 70°; C2-C3-C9-C10 -64°	0.00
2	C1-C2-C3-C4 68°; C2-C3-C5-O6 176°; C3-C5-O6-C7 -179°; C5-O6-C7-F8 -70°; C2-C3-C9-C10 -53°	1.75
3	C1-C2-C3-C4 -67°; C2-C3-C5-O6 57°; C3-C5-O6-C7 178°; C5-O6-C7-F8 70°; C2-C3-C9-C10 174°	2.41
4	C1-C2-C3-C4 64°; C2-C3-C5-O6 66°; C3-C5-O6-C7 175°; C5-O6-C7-F8 70°; C2-C3-C9-C10 -180°	4.18
5	C1-C2-C3-C4 66°; C2-C3-C5-O6 -57°; C3-C5-O6-C7 -178°; C5-O6-C7-F8 -179°; C2-C3-C9-C10 -158°	5.95

## CC[C@@](C)(COCF)C[C@H](C)N1C[C@H]2[C@@H]1SCC[C@]2(C=O)[N+](=O)[O-]

conformer	shape	ΔE (kcal/mol)
1	C1-C2-C3-C4 57°; C2-C3-C5-O6 177°; C3-C5-O6-C7 -171°; C5-O6-C7-F8 -70°; C2-C3-C9-C10 -80°; C13 on C14 axial; N12 on C15 axial; C20 on C19 axial; N22 on C19 equatorial	0.00
2	C1-C2-C3-C4 -56°; C2-C3-C5-O6 60°; C3-C5-O6-C7 180°; C5-O6-C7-F8 -70°; C2-C3-C9-C10 -159°	0.49
3	C1-C2-C3-C4 176°; C2-C3-C5-O6 180°; C3-C5-O6-C7 -174°; C5-O6-C7-F8 -71°; C2-C3-C9-C10 160°	1.00
4	C1-C2-C3-C4 -54°; C2-C3-C5-O6 -75°; C3-C5-O6-C7 -177°; C5-O6-C7-F8 -71°; C2-C3-C9-C10 -46°	1.60
5	C1-C2-C3-C4 -58°; C2-C3-C5-O6 60°; C3-C5-O6-C7 178°; C5-O6-C7-F8 -71°; C2-C3-C9-C10 87°	3.49